## Bond strengths of CC(=O)CC(C)(C)C(=O)O, calculated (isolated molecules, 298.15 K, from a machine-learned potential, ±0.02 eV)

bond: radicals formed, bond dissociation enthalpy (eV)
O-H: CC(=O)CC(C)(C)C([O])=O + [H], 4.738
C-O: CC(=O)CC(C)(C)[C]=O + [OH], 4.731
C-H: [CH2]C(C)(CC(C)=O)C(=O)O + [H], 4.454
C-H: [CH2]C(=O)CC(C)(C)C(=O)O + [H], 4.183
C-H: CC(=O)[CH]C(C)(C)C(=O)O + [H], 4.066
C-C: C[C](C)CC(C)=O + O=[C]O, 3.879
C-C: [CH3] + CC(C)(C[C]=O)C(=O)O, 3.698
C-C: C[C]=O + [CH2]C(C)(C)C(=O)O, 3.667
C-C: C[C](CC(C)=O)C(=O)O + [CH3], 3.484
C-C: [CH2]C(C)=O + C[C](C)C(=O)O, 3.215